Calculated dissociation curves (gas phase, molecules kept rigid in the shapes that they have in contact, zero with the same shapes far apart, from a machine-learned potential, ±0.004 eV)

SCCCBr and CF (fluoromethane), S···C:

| distance (Å) | interaction energy (eV) |
| --- | --- |
| 3.21 | -0.076 |
| 3.41 | -0.137 |
| 3.61 | -0.150 |
| 3.81 | -0.142 |
| 4.01 | -0.127 |
| 4.31 | -0.102 |
| 4.61 | -0.079 |
| 5.11 | -0.052 |
| 5.61 | -0.035 |
| 6.61 | -0.017 |
| 7.61 | -0.009 |
| 9.61 | -0.003 |

ClCCCCl and O=c1cc[nH]c(=O)[nH]1 (uracil), Cl···H:

| distance (Å) | interaction energy (eV) |
| --- | --- |
| 2.00 | -0.144 |
| 2.20 | -0.291 |
| 2.40 | -0.324 |
| 2.60 | -0.306 |
| 2.80 | -0.269 |
| 3.10 | -0.209 |
| 3.40 | -0.158 |
| 3.90 | -0.099 |
| 4.40 | -0.063 |
| 5.40 | -0.029 |
| 6.40 | -0.015 |
| 8.40 | -0.005 |

CO[C@@H](Br)CO and C#C (acetylene), Br···C:

| distance (Å) | interaction energy (eV) |
| --- | --- |
| 3.52 | -0.142 |
| 3.72 | -0.190 |
| 3.92 | -0.201 |
| 4.12 | -0.194 |
| 4.32 | -0.177 |
| 4.62 | -0.145 |
| 4.92 | -0.113 |
| 5.42 | -0.070 |
| 5.92 | -0.041 |
| 6.92 | -0.013 |
| 7.92 | -0.004 |
| 9.92 | 0.000 |

CSCSSC and CC=O (acetaldehyde), S···C:

| distance (Å) | interaction energy (eV) |
| --- | --- |
| 3.11 | -0.175 |
| 3.31 | -0.246 |
| 3.51 | -0.263 |
| 3.71 | -0.253 |
| 3.91 | -0.232 |
| 4.21 | -0.194 |
| 4.51 | -0.160 |
| 5.01 | -0.114 |
| 5.51 | -0.080 |
| 6.51 | -0.040 |
| 7.51 | -0.022 |
| 9.51 | -0.008 |

NCCl and CC (ethane), Cl···C:

| distance (Å) | interaction energy (eV) |
| --- | --- |
| 3.41 | -0.043 |
| 3.61 | -0.082 |
| 3.81 | -0.091 |
| 4.01 | -0.086 |
| 4.21 | -0.075 |
| 4.51 | -0.057 |
| 4.81 | -0.041 |
| 5.31 | -0.023 |
| 5.81 | -0.013 |
| 6.81 | -0.004 |
| 7.81 | -0.002 |
| 9.81 | 0.000 |

CN (methylamine) and Cc1ccccc1 (toluene), N···C:

| distance (Å) | interaction energy (eV) |
| --- | --- |
| 2.93 | -0.074 |
| 3.13 | -0.151 |
| 3.33 | -0.169 |
| 3.53 | -0.159 |
| 3.73 | -0.139 |
| 4.03 | -0.106 |
| 4.33 | -0.079 |
| 4.83 | -0.047 |
| 5.33 | -0.029 |
| 6.33 | -0.012 |
| 7.33 | -0.006 |
| 9.33 | -0.002 |